Relaxed molecules: calculated positions (Å); atoms in the order of the SMILES, hydrogens last

OCC(=S)OCCCl:

Bonds of each atom but hydrogen, with their lengths:
O1: C2 1.39, H9 0.97
C2: O1 1.39, C3 1.51, H10 1.10, H11 1.10
C3: C2 1.51, S4 1.63, O5 1.32
S4: C3 1.63
O5: C3 1.32, C6 1.43
C6: O5 1.43, C7 1.49, H12 1.09, H13 1.10
C7: C6 1.49, Cl8 1.78, H14 1.09, H15 1.08
Cl8: C7 1.78

atom,x (Å),y (Å),z (Å)
O1,-2.86,-0.47,-1.80
C2,-1.74,-0.88,-1.08
C3,-0.88,0.26,-0.58
S4,-1.13,1.82,-0.98
O5,0.08,-0.22,0.19
C6,1.05,0.70,0.71
C7,2.04,-0.09,1.50
Cl8,3.01,-1.16,0.46
H9,-2.76,0.48,-1.97
H10,-1.09,-1.52,-1.69
H11,-2.05,-1.47,-0.21
H12,0.54,1.43,1.34
H13,1.52,1.24,-0.12
H14,2.73,0.59,2.00
H15,1.55,-0.71,2.24

COP(=O)(Cc1ccc(N)cc1)OC:

Bonds of each atom but hydrogen, with their lengths:
C1: O2 1.44, H15 1.08, H16 1.09, H17 1.09
O2: C1 1.44, P3 1.57
P3: O2 1.57, O4 1.46, C5 1.80, O13 1.60
O4: P3 1.46
C5: P3 1.80, C6 1.50, H18 1.08, H19 1.09
C6: C5 1.50, C7 1.40, C12 1.39
C7: C6 1.40, C8 1.39, H20 1.08
C8: C7 1.39, C9 1.40, H21 1.08
C9: C8 1.40, N10 1.40, C11 1.40
N10: C9 1.40, H22 1.01, H23 1.00
C11: C9 1.40, C12 1.39, H24 1.08
C12: C6 1.39, C11 1.39, H25 1.07
O13: P3 1.60, C14 1.43
C14: O13 1.43, H26 1.09, H27 1.09, H28 1.09

atom,x (Å),y (Å),z (Å)
C1,1.55,4.26,0.29
O2,1.87,2.87,0.12
P3,0.76,1.80,0.43
O4,0.03,1.96,1.68
C5,1.69,0.27,0.27
C6,0.76,-0.90,0.15
C7,-0.02,-1.31,1.24
C8,-0.92,-2.36,1.12
C9,-1.07,-3.03,-0.10
N10,-2.02,-4.05,-0.24
C11,-0.30,-2.62,-1.19
C12,0.60,-1.57,-1.06
O13,-0.16,1.89,-0.87
C14,-1.52,1.45,-0.79
H15,2.47,4.81,0.19
H16,0.84,4.57,-0.47
H17,1.12,4.42,1.28
H18,2.33,0.35,-0.60
H19,2.32,0.20,1.16
H20,0.06,-0.79,2.18
H21,-1.52,-2.66,1.97
H22,-2.24,-4.53,0.62
H23,-1.82,-4.70,-0.97
H24,-0.41,-3.13,-2.14
H25,1.18,-1.27,-1.91
H26,-2.05,1.95,-1.60
H27,-1.95,1.73,0.17
H28,-1.57,0.37,-0.93